**Reaction energies (computed, isolated molecules, 298.15 K, ±0.6 kcal/mol)**

| reaction | type | heat of reaction (kcal/mol) |
| --- | --- | --- |
| C=CCCOC(=O)C=C + C=CC=C -> C=CCCOC(=O)C1CC=CCC1 | Diels-Alder reaction with 1,3-butadiene | -39.0 |
| C=CCOC(=O)C=C + O -> C=CC(=O)O + C=CCO | hydrolysis of the C(=O)-O bond | 3.9 |
| COC(=O)C=CB(O)O + O -> COC(=O)C(O)CB(O)O | addition of water to the C=C bond | -9.2 |